# Conformers of O[C@@H](CS)CC1CC1, calculated (isolated molecules, atoms numbered as in the SMILES, hydrogens last, ±0.1 kcal/mol)

conformer: shape, relative energy (kcal/mol)
- 1: H9-O1-C2-C3 -172°; O1-C2-C3-S4 -64°; C2-C3-S4-H13 56°; O1-C2-C5-C6 62°; C2-C5-C6-C7 -87°, 0.00
- 2: H9-O1-C2-C3 -52°; O1-C2-C3-S4 55°; C2-C3-S4-H13 75°; O1-C2-C5-C6 171°; C2-C5-C6-C7 95°, 0.01
- 3: H9-O1-C2-C3 49°; O1-C2-C3-S4 -56°; C2-C3-S4-H13 -66°; O1-C2-C5-C6 66°; C2-C5-C6-C7 -156°, 0.02
- 4: H9-O1-C2-C3 -52°; O1-C2-C3-S4 57°; C2-C3-S4-H13 74°; O1-C2-C5-C6 61°; C2-C5-C6-C7 87°, 0.13
- 5: H9-O1-C2-C3 49°; O1-C2-C3-S4 -59°; C2-C3-S4-H13 -66°; O1-C2-C5-C6 -69°; C2-C5-C6-C7 150°, 0.51